## Computed bonds broken and formed (gas phase, 298.15 K, bond dissociation enthalpies in kcal/mol, ±0.5 kcal/mol)

ClCC=CCC1CC1 + CCl → CC1CC1 + ClCC=CCCl; broken C-C in ClCC=CCC1CC1 83.8, C-Cl in CCl 83.6; formed C-C in CC1CC1 98.5, C-Cl in ClCC=CCCl 68.9; ΔH 167.4 - 167.4 = -0.0 kcal/mol

COC(=O)C(N)C(=O)NCOC(C)=O + [H][H] → CC(=O)O + CNC(=O)C(N)C(=O)OC; broken O-C in COC(=O)C(N)C(=O)NCOC(C)=O 85.0, H-H in [H][H] 104.1; formed O-H in CC(=O)O 109.3, C-H in CNC(=O)C(N)C(=O)OC 93.4; ΔH 189.1 - 202.7 = -13.6 kcal/mol